Distorted molecules: calculated positions (Å), displacements from the relaxed shape (Å), forces (eV/Å, ±0.009) and work on the way back, half of force times distance (eV); atoms in the order of the SMILES, hydrogens last

CS[C@H]1C=C[C@@H](C(C)=O)C=C1

atom x y z dx dy dz Fx Fy Fz work
C1 -0.03 0.52 -2.57 0.03 -0.02 0.00 -1.13 0.57 -0.03 0.02
S2 -0.32 -1.21 -2.88 0.01 0.01 0.00 0.11 -0.24 -0.14 0.00
C3 -0.28 -1.84 -1.20 -0.02 0.03 -0.03 0.82 -0.33 1.33 0.03
C4 1.11 -1.65 -0.53 0.01 0.03 0.06 -1.18 -5.03 -7.18 0.30
C5 1.37 -0.93 0.44 0.02 -0.02 -0.03 0.28 4.98 6.21 0.14
C6 0.31 -0.16 1.23 0.02 0.03 0.00 -0.55 -1.00 -0.84 0.02
C7 0.50 1.34 1.18 0.00 0.01 -0.01 -0.17 -0.01 0.73 0.00
C8 -0.20 2.15 2.26 -0.02 0.01 0.00 -0.33 -0.76 -0.31 0.00
O9 1.20 1.85 0.35 0.00 0.00 0.01 0.41 0.44 -0.59 0.00
C10 -1.10 -0.49 0.75 0.00 0.01 0.01 -0.27 -0.78 -1.06 0.01
C11 -1.34 -1.30 -0.32 0.00 -0.04 0.01 -0.82 1.25 0.51 0.02
H12 0.01 1.01 -3.52 0.00 0.01 0.03 0.10 0.04 -0.32 0.00
H13 0.86 0.72 -2.02 0.00 0.02 0.00 0.59 -0.02 0.39 0.00
H14 -0.90 0.94 -2.04 0.00 -0.03 -0.01 0.35 -0.10 -0.01 0.00
H15 -0.50 -2.91 -1.34 -0.04 0.02 -0.02 0.34 0.00 -0.04 0.01
H16 1.92 -2.18 -1.09 0.00 -0.02 0.02 -0.71 0.50 0.60 0.00
H17 2.36 -0.75 0.82 -0.01 0.02 0.01 0.39 -0.24 -0.14 0.01
H18 0.34 -0.46 2.28 0.00 0.01 -0.01 0.18 0.02 0.30 0.00
H19 -0.21 3.19 2.00 -0.02 0.00 0.01 -0.06 0.51 -0.16 0.00
H20 0.35 2.01 3.18 -0.02 0.00 -0.01 0.22 -0.05 0.35 0.00
H21 -1.22 1.77 2.43 -0.02 -0.02 -0.01 0.23 0.18 -0.06 0.00
H22 -1.95 -0.06 1.28 -0.02 0.03 -0.01 0.28 -0.14 -0.02 0.00
H23 -2.39 -1.49 -0.66 -0.03 -0.04 -0.01 0.92 0.20 0.47 0.02

Sum of the work: 0.60 eV. Energy above the relaxed shape: 0.57 eV

CP(C)CC(=N)Cl

atom x y z dx dy dz Fx Fy Fz work
C1 -0.59 1.62 0.70 0.02 -0.01 0.02 -0.99 0.43 -1.23 0.02
P2 0.65 1.07 -0.56 -0.01 -0.04 -0.01 0.09 1.32 0.40 0.03
C3 -0.46 0.35 -1.81 -0.02 0.02 -0.02 0.48 -1.21 1.45 0.03
C4 1.41 -0.38 0.25 0.02 0.02 0.00 -1.29 -0.94 0.52 0.02
C5 0.41 -1.38 0.82 -0.01 -0.01 -0.02 1.17 1.46 0.76 0.02
N6 -0.17 -2.25 0.15 -0.01 0.02 -0.03 -1.12 -1.08 0.18 0.01
Cl7 0.12 -1.12 2.59 0.02 -0.01 0.03 -0.03 -0.17 -0.46 0.01
H8 -0.11 1.98 1.59 0.01 0.03 -0.01 0.25 0.00 0.47 0.00
H9 -1.16 2.48 0.26 -0.02 -0.01 0.00 0.56 -0.69 0.31 0.00
H10 -1.34 0.85 0.93 -0.01 0.00 0.02 0.28 0.12 0.13 0.00
H11 0.13 -0.11 -2.56 -0.03 0.01 0.02 0.64 -0.39 -0.94 0.02
H12 -1.09 -0.41 -1.40 0.00 0.02 -0.04 -0.37 -0.30 0.19 0.01
H13 -1.04 1.10 -2.23 0.02 -0.01 0.01 -0.95 1.44 -0.77 0.02
H14 2.10 -0.07 1.02 0.01 0.00 0.01 0.18 0.17 0.12 0.00
H15 1.91 -0.91 -0.52 -0.03 0.00 0.02 0.66 -0.38 -0.60 0.02
H16 -0.83 -2.79 0.73 -0.02 0.02 -0.02 0.44 0.24 -0.53 0.00

Sum of the work: 0.20 eV. Energy above the relaxed shape: 0.21 eV

OCCCOCC1CC1

atom x y z dx dy dz Fx Fy Fz work
O1 2.60 -1.46 1.42 0.05 -0.02 0.03 0.27 -0.60 -0.64 0.00
C2 1.95 -0.68 2.32 0.10 -0.07 0.02 -3.44 2.64 0.35 0.26
C3 0.35 -0.84 2.35 0.00 0.06 0.03 1.83 -2.72 0.61 0.07
C4 -0.32 -0.36 1.13 0.04 0.03 0.05 -1.93 -0.19 -2.40 0.10
O5 0.25 -1.01 -0.10 0.05 0.03 -0.04 -0.79 0.64 1.70 0.04
C6 -0.48 -0.67 -1.31 -0.03 0.04 -0.03 1.73 -2.89 1.88 0.11
C7 -0.22 0.67 -1.73 0.00 -0.03 0.01 -0.61 3.07 -0.99 0.05
C8 -1.27 1.78 -1.41 -0.08 0.00 -0.06 0.94 -0.24 1.58 0.08
C9 -1.13 1.23 -2.76 0.04 -0.03 0.00 -0.15 0.70 -0.62 0.01
H10 2.04 -1.42 0.65 0.00 0.02 0.08 0.05 -0.24 -0.71 0.03
H11 2.02 0.41 2.17 0.01 -0.04 0.11 0.78 -0.02 -0.40 0.02
H12 2.26 -0.85 3.29 -0.02 -0.05 0.01 0.96 -0.64 1.74 -0.02
H13 -0.11 -0.39 3.28 -0.01 0.02 0.10 0.65 -0.55 -1.04 0.06
H14 0.30 -2.00 2.38 0.11 -0.03 -0.04 -0.68 1.74 0.23 0.07
H15 -1.46 -0.59 1.13 -0.03 0.02 0.01 1.67 0.22 0.08 0.02
H16 -0.24 0.73 0.96 -0.01 0.04 -0.03 0.18 -0.12 0.34 0.01
H17 -1.50 -0.96 -1.17 0.03 -0.06 0.01 -0.98 0.33 -0.02 0.02
H18 -0.04 -1.41 -1.96 0.01 0.01 0.05 0.00 -0.05 -0.71 0.02
H19 0.82 0.98 -1.80 0.00 0.00 0.03 -0.05 -0.16 0.21 0.00
H20 -2.08 1.48 -0.73 -0.05 -0.02 0.00 0.47 0.28 -0.76 0.01
H21 -0.81 2.74 -1.21 -0.02 -0.03 -0.04 -0.35 -0.16 -0.04 -0.01
H22 -1.92 0.63 -3.07 0.07 0.00 0.00 -1.05 -1.10 -0.47 0.04
H23 -0.81 1.87 -3.57 -0.05 -0.02 -0.04 0.50 0.05 0.08 0.01

Sum of the work: 1.03 eV. Energy above the relaxed shape: 1.06 eV